Computed tautomers (gas phase, 298.15 K, from a machine-learned potential, ±0.5 kcal/mol):

tautomer A	tautomer B	ΔH (A to B) (kcal/mol)	ΔG (A to B) (kcal/mol)
CCc1nc2ccc(C(F)(F)F)cc2[nH]1	CCc1nc2cc(C(F)(F)F)ccc2[nH]1	0.3	0.3
CCc1nc2ccc(C(F)(F)F)cc2[nH]1	CC=C1Nc2ccc(C(F)(F)F)cc2N1	20.3	19.0
C=CC(O)C(=O)OCSC	C=CC(=O)C(O)OCSC	12.3	12.2
C=CC(O)C(=O)OCSC	C=CC(O)=C(O)OCSC	19.2	19.6
CNc1ncc(C)[nH]1	CNc1nc(C)c[nH]1	-0.8	-0.8
CC(=O)NCSCC(F)(F)F	C=C(O)NCSCC(F)(F)F	25.3	25.8
CC(=O)NCSCC(F)(F)F	CC(O)=NCSCC(F)(F)F	13.4	13.6